Computed positions (Å) and forces (eV/Å, ±0.009), a distorted molecule. Atoms in the order of the SMILES, hydrogens last

N#CC/C=C\[C@@H]1C[C@H]1O

Energy above the relaxed shape: 1.134 eV

{"atoms": ["N", "C", "C", "C", "C", "C", "C", "C", "O", "H", "H", "H", "H", "H", "H", "H", "H", "H"],
 "positions": [[1.295, 1.963, 1.192], [1.729, 1.26, 0.434], [2.209, 0.24, -0.554], [1.142, -0.111, -1.531], [-0.151, -0.547, -1.166], [-0.608, -0.63, 0.208], [-1.968, -1.062, 0.524], [-1.48, 0.375, 0.674], [-1.367, 0.785, 2.034], [3.121, 0.619, -1.067], [2.531, -0.614, 0.0], [1.428, -0.119, -2.643], [-0.846, -0.816, -2.031], [0.189, -0.972, 0.889], [-2.628, -1.251, -0.463], [-2.069, -1.686, 1.327], [-1.877, 1.174, 0.033], [-0.66, 1.346, 2.047]],
 "forces": [[-1.682, 2.869, 2.985], [2.084, -3.482, -3.584], [0.465, 1.592, 0.102], [-2.85, -1.441, -1.479], [2.671, 0.683, -3.204], [3.532, -1.766, -0.803], [-1.985, 1.444, -4.678], [-2.783, 1.507, 2.624], [-2.748, -2.394, -0.967], [-0.744, -0.08, 0.377], [0.175, -0.679, 0.526], [-0.544, 0.098, 1.897], [0.92, 0.421, 1.388], [-0.539, 0.335, -0.107], [1.405, 0.255, 2.658], [-0.632, -1.107, 1.917], [0.278, -0.659, 0.04], [2.978, 2.403, 0.309]]}